**Computed isomers (gas phase, 298.15 K)**

C8H15N5O2 (±0.03 eV)

isomer,enthalpy above the lowest of these (eV)
N#C/C(=N/O)[C@H]1CN[C@H](CN)C[C@@H]1NO,3.332
CNN(c1cnc(/C=N/O)o1)[C@H](C)CN,3.066
CC(=O)CN(C)[C@H](C)N(C)c1nnon1,2.959
OCCN1CC[C@H](CNc2nnno2)C1,2.165
COC(=O)N[C@H](c1nn[nH]n1)C(C)(C)C,0.160
Cc1ncnn1CO[C@H](C(N)=O)N(C)C,0.000

C3H8N2O (±0.007 eV)

isomer,enthalpy above the lowest of these (eV)
N/C=C/[C@H](N)O,0.064
N/C=C\[C@H](N)O,0.000